Reaction enthalpies from bond strengths (computed, gas phase, 298.15 K, bond dissociation enthalpies in kJ/mol, ±2 kJ/mol):

Sc1ccccc1Cl + BrBr (bromine) → Br (hydrogen bromide) + Sc1cccc(Br)c1Cl
Broken: H-C in Sc1ccccc1Cl 477, Br-Br in BrBr (bromine) 192
Formed: H-Br in Br (hydrogen bromide) 365, C-Br in Sc1cccc(Br)c1Cl 338
ΔH = 669 - 703 = -34 kJ/mol

c1ccc(-c2ccccc2C2CC2)cc1 + O (water) → Oc1ccccc1-c1ccccc1 + C1CC1 (cyclopropane)
Broken: C-C in c1ccc(-c2ccccc2C2CC2)cc1 463, O-H in O (water) 496
Formed: C-O in Oc1ccccc1-c1ccccc1 467, C-H in C1CC1 (cyclopropane) 455
ΔH = 959 - 922 = 37 kJ/mol